## Effects of one substituent (computed, gas phase, 298.15 K, from a machine-learned potential, ±0.02 eV)

### Bond dissociation enthalpy

| substituent | molecule | product | bond dissociation enthalpy (eV) |
| --- | --- | --- | --- |
| isopropyl | CC(C)CNS(=O)(=O)CCl | CC(C)CN[S](=O)=O + [CH2]Cl | 2.958 |
| amino | NCNS(=O)(=O)CCl | NCN[S](=O)=O + [CH2]Cl | 2.964 |
| H | CNS(=O)(=O)CCl | CN[S](=O)=O + [CH2]Cl | 2.967 |
| methylthio | CSCNS(=O)(=O)CCl | CSCN[S](=O)=O + [CH2]Cl | 2.969 |
| carboxy | O=C(O)CNS(=O)(=O)CCl | O=C(O)CN[S](=O)=O + [CH2]Cl | 2.972 |
| ethyl | CCCNS(=O)(=O)CCl | CCCN[S](=O)=O + [CH2]Cl | 2.976 |
| carbamoyl | NC(=O)CNS(=O)(=O)CCl | NC(=O)CN[S](=O)=O + [CH2]Cl | 2.979 |
| acetyl | CC(=O)CNS(=O)(=O)CCl | CC(=O)CN[S](=O)=O + [CH2]Cl | 2.980 |
| ethynyl | C#CCNS(=O)(=O)CCl | C#CCN[S](=O)=O + [CH2]Cl | 2.996 |
| acetamido | CC(=O)NCNS(=O)(=O)CCl | CC(=O)NCN[S](=O)=O + [CH2]Cl | 3.004 |
| cyano | N#CCNS(=O)(=O)CCl | N#CCN[S](=O)=O + [CH2]Cl | 3.023 |
| methoxy | COCNS(=O)(=O)CCl | COCN[S](=O)=O + [CH2]Cl | 3.033 |

### Proton affinity

| substituent | molecule | product | proton affinity (eV) |
| --- | --- | --- | --- |
| H | CCOO | CCO[OH2+] | 7.474 |
| methyl | CCCOO | CCCO[OH2+] | 7.521 |
| cyano | N#CCCOO | N#CCCO[OH2+] | 7.548 |
| isopropyl | CC(C)CCOO | CC(C)CCO[OH2+] | 7.589 |
| 4-nitrophenyl | O=[N+]([O-])c1ccc(CCOO)cc1 | O=[N+]([O-])c1ccc(CCO[OH2+])cc1 | 7.644 |
| bromo | OOCCBr | [OH2+]OCCBr | 7.684 |
| trifluoromethoxy | OOCCOC(F)(F)F | [OH2+]OCCOC(F)(F)F | 7.696 |
| vinyl | C=CCCOO | C=CCCO[OH2+] | 7.918 |
| fluoromethyl | OOCCCF | [OH2+]OCCCF | 7.990 |
| 2-thienyl | OOCCc1cccs1 | [OH2+]OCCc1cccs1 | 8.124 |
| 4-methylphenyl | Cc1ccc(CCOO)cc1 | Cc1ccc(CCO[OH2+])cc1 | 8.183 |
| 4-aminophenyl | Nc1ccc(CCOO)cc1 | Nc1ccc(CCO[OH2+])cc1 | 8.309 |